Reaction thermochemistry (computed, gas phase, 298.15 K, machine-learned potential, ±3 kJ/mol)

reaction	heat of reaction (kJ/mol)
CC(=O)Nc1cccc(CCl)c1 + O = CC(=O)Nc1cccc(CO)c1 + Cl	23.5
CC(=O)Nc1cccc(CCl)c1 + ClCl = CC(=O)Nc1cccc(C(Cl)Cl)c1 + Cl	-109.7
CC(=O)Nc1cccc(Cc2ccccc2)c1 + ClCl = CC(=O)Nc1cc(Cl)cc(Cc2ccccc2)c1 + Cl	-122.9
CC(=O)Nc1cccc(Cc2ccccc2)c1 + ClCl = CC(=O)Nc1cccc(C(Cl)c2ccccc2)c1 + Cl	-117.9
CC(=O)Nc1cccc(OC(C)=O)c1 + C = CC + CC(=O)Nc1cccc(OC=O)c1	42.8
CC(=O)Nc1cccc(OC(C)=O)c1 + ClCl = CC(=O)Nc1ccc(Cl)c(OC(C)=O)c1 + Cl	-117.9